Electron affinities of radicals (computed, isolated molecules, 298.15 K, machine-learned potential, ±0.019 eV):

{"radical": "CC[C](C)S(C)=O", "anion": "CC[C-](C)S(C)=O", "electron_affinity_ev": 1.312}
{"radical": "[CH2]S(=O)C(C)CC", "anion": "[CH2-]S(=O)C(C)CC", "electron_affinity_ev": 1.717}